Conformers (computed, isolated molecules, atoms numbered as in the SMILES, hydrogens last, machine-learned potential, ±0.4 kJ/mol):

COC(=O)c1nnoc1C(C)C:

conformer	shape	ΔE (kJ/mol)
1	C1-O2-C3-O4 0°; O2-C3-C5-N6 1°; O8-C9-C10-C11 -61°	0.0
2	C1-O2-C3-O4 0°; O2-C3-C5-N6 0°; O8-C9-C10-C11 117°	3.2
3	C1-O2-C3-O4 -1°; O2-C3-C5-N6 174°; O8-C9-C10-C11 -86°	6.5
4	C1-O2-C3-O4 0°; O2-C3-C5-N6 -180°; O8-C9-C10-C11 -117°	12.7
5	C1-O2-C3-O4 168°; O2-C3-C5-N6 -25°; O8-C9-C10-C11 -86°	31.2

COC(=O)c1nnoc1[C@H](N)/C=C/OC(F)(F)F:

conformer	shape	ΔE (kJ/mol)
1	C1-O2-C3-O4 0°; O2-C3-C5-N6 -6°; O8-C9-C10-N11 -129°; C9-C10-N11-H23 -52°; C9-C10-C12-C13 130°; hydrogen bond N11-H···O4 2.08 Å	0.0
2	C1-O2-C3-O4 0°; O2-C3-C5-N6 3°; O8-C9-C10-N11 -125°; C9-C10-N11-H23 173°; C9-C10-C12-C13 -116°; hydrogen bond N11-H···O4 2.16 Å	0.8
3	C1-O2-C3-O4 0°; O2-C3-C5-N6 -1°; O8-C9-C10-N11 32°; C9-C10-N11-H23 60°; C9-C10-C12-C13 -104°	3.0
4	C1-O2-C3-O4 -1°; O2-C3-C5-N6 -4°; O8-C9-C10-N11 -127°; C9-C10-N11-H23 -65°; C9-C10-C12-C13 112°; hydrogen bond N11-H···O4 2.09 Å	4.2
5	C1-O2-C3-O4 0°; O2-C3-C5-N6 1°; O8-C9-C10-N11 -124°; C9-C10-N11-H23 -70°; C9-C10-C12-C13 -115°; hydrogen bond N11-H···O4 2.17 Å	4.2

COC(=O)c1nnsc1[Si](C)(C)C/C=N/[C@]12CCCC[C@H]1CCC2:

conformer	shape	ΔE (kJ/mol)
1	C1-O2-C3-O4 0°; O2-C3-C5-N6 -1°; S8-C9-Si10-C11 -115°; C9-Si10-C13-C14 72°; Si10-C13-C14-N15 -100°; N15 on C16 equatorial; C24 on C16 axial; C22 on C21 equatorial	0.0
2	C1-O2-C3-O4 0°; O2-C3-C5-N6 3°; S8-C9-Si10-C11 -1°; C9-Si10-C13-C14 169°; Si10-C13-C14-N15 90°; N15 on C16 equatorial; C24 on C16 axial; C22 on C21 equatorial	0.1
3	C1-O2-C3-O4 2°; O2-C3-C5-N6 -13°; S8-C9-Si10-C11 -115°; C9-Si10-C13-C14 -47°; Si10-C13-C14-N15 89°	2.8
4	C1-O2-C3-O4 0°; O2-C3-C5-N6 2°; S8-C9-Si10-C11 -120°; C9-Si10-C13-C14 -71°; Si10-C13-C14-N15 -96°; N15 on C16 equatorial; C24 on C16 axial; C22 on C21 equatorial	4.5

COC(=O)c1nnsc1[Si](C)(C)C/C=N/[C@]12CCCC[C@@H]1CCC2:

conformer	shape	ΔE (kJ/mol)
1	C1-O2-C3-O4 1°; O2-C3-C5-N6 5°; S8-C9-Si10-C11 -13°; C9-Si10-C13-C14 44°; Si10-C13-C14-N15 -94°; N15 on C16 axial; C24 on C16 equatorial; C22 on C21 equatorial	0.0
2	C1-O2-C3-O4 0°; O2-C3-C5-N6 -1°; S8-C9-Si10-C11 2°; C9-Si10-C13-C14 167°; Si10-C13-C14-N15 88°; N15 on C16 axial; C24 on C16 equatorial; C22 on C21 equatorial	1.5
3	C1-O2-C3-O4 0°; O2-C3-C5-N6 -3°; S8-C9-Si10-C11 -115°; C9-Si10-C13-C14 58°; Si10-C13-C14-N15 78°; N15 on C16 axial; C24 on C16 equatorial; C22 on C21 equatorial	4.3
4	C1-O2-C3-O4 0°; O2-C3-C5-N6 3°; S8-C9-Si10-C11 1°; C9-Si10-C13-C14 -159°; Si10-C13-C14-N15 -85°; N15 on C16 axial; C24 on C16 equatorial; C22 on C21 equatorial	4.5
5	C1-O2-C3-O4 0°; O2-C3-C5-N6 1°; S8-C9-Si10-C11 -1°; C9-Si10-C13-C14 -172°; Si10-C13-C14-N15 -106°; N15 on C16 axial; C24 on C16 equatorial; C22 on C21 equatorial	8.4